Reaction enthalpies from bond strengths, computed (gas phase, 298.15 K, bond dissociation enthalpies in kJ/mol, ±2 kJ/mol):

C#Cc1nccc(C(C)(C)C)n1 + OO -> C#Cc1nccc(O)n1 + CC(C)(C)O; broken C-C in C#Cc1nccc(C(C)(C)C)n1 406, O-O in OO 210; formed C-O in C#Cc1nccc(O)n1 487, C-O in CC(C)(C)O 402; ΔH 616 - 889 = -273 kJ/mol

C#Cc1nccc(C(F)(F)F)n1 + C -> Cc1nccc(C(F)(F)F)n1 + C#C; broken C-C in C#Cc1nccc(C(F)(F)F)n1 559, C-H in C 438; formed C-C in Cc1nccc(C(F)(F)F)n1 436, C-H in C#C 557; ΔH 997 - 993 = 4 kJ/mol